Geometry (calculated, isolated molecules, Å, at the energy minimum)

23
C6H9FN4O2S
H 2.977 -1.270 -0.895
C -2.478 1.447 -0.090
O 0.958 1.592 -0.819
H -1.166 -2.172 2.025
C 2.310 -0.552 -1.365
C -1.011 -0.246 0.070
H -3.016 2.292 0.315
H -0.913 -0.697 2.665
C 0.028 -0.974 0.887
H 2.806 -0.071 -2.205
N -1.207 -0.672 -1.165
H 0.931 0.758 1.823
N -2.078 -0.005 -1.939
F -3.500 1.703 -2.187
N -1.641 0.784 0.670
N -0.463 -1.458 2.170
S 1.958 0.748 -0.226
O 3.196 1.314 0.217
C -2.662 1.031 -1.415
H 2.012 -0.639 1.674
H 1.378 -1.008 -1.690
H 0.351 -1.834 0.302
C 1.228 -0.071 1.177

Structure: CS(=O)(=O)C[C@@H](N)c1ncc(F)nn1